# Reaction enthalpies from bond strengths (calculated, gas phase, 298.15 K, bond dissociation enthalpies in kJ/mol, ±2 kJ/mol)

C#CC1CC(C2CC2)C(=O)O1 + CCl → C#CC + O=C1OC(Cl)CC1C1CC1: ΔH -25.0 kJ/mol
  broken: C-C in C#CC1CC(C2CC2)C(=O)O1 503.7, C-Cl in CCl 349.7
  formed: C-C in C#CC 528.0, C-Cl in O=C1OC(Cl)CC1C1CC1 350.4

C#CCC(C)OC(=O)Cc1cccs1 + [H][H] → C#CCCC + O=C(O)Cc1cccs1: ΔH -54.9 kJ/mol
  broken: C-O in C#CCC(C)OC(=O)Cc1cccs1 383.4, H-H in [H][H] 435.4
  formed: C-H in C#CCCC 417.0, O-H in O=C(O)Cc1cccs1 456.7

C#Cc1ccc(CN)cc1 + N → NCN + C#Cc1ccccc1: ΔH 33.4 kJ/mol
  broken: C-C in C#Cc1ccc(CN)cc1 399.9, N-H in N 448.6
  formed: C-N in NCN 342.5, C-H in C#Cc1ccccc1 472.6